**Isomers of C6H6O2, computed (isolated molecules, 298.15 K, machine-learned potential, ±0.4 kcal/mol)**

{"isomer": "C#CC[C@H]1O[C@@H]1C=O", "relative_enthalpy_kcal_per_mol": 61.9}
{"isomer": "C#CCC(=C=O)CO", "relative_enthalpy_kcal_per_mol": 53.5}
{"isomer": "C#C[C@H](C=O)/C=C\\O", "relative_enthalpy_kcal_per_mol": 50.0}
{"isomer": "C#CC(=O)/C=C/CO", "relative_enthalpy_kcal_per_mol": 49.3}
{"isomer": "O=C(O)[C@@H]1[C@H]2C=C[C@H]21", "relative_enthalpy_kcal_per_mol": 39.2}
{"isomer": "C#CC[C@H]1COC1=O", "relative_enthalpy_kcal_per_mol": 36.1}
{"isomer": "C#C/C(O)=C/C(C)=O", "relative_enthalpy_kcal_per_mol": 29.2}
{"isomer": "C=C/C=C/C(=O)C=O", "relative_enthalpy_kcal_per_mol": 22.5}
{"isomer": "C#C/C(C)=C/C(=O)O", "relative_enthalpy_kcal_per_mol": 22.2}
{"isomer": "C#C[C@H]1COC(=O)C1", "relative_enthalpy_kcal_per_mol": 21.4}
{"isomer": "C=C(C=O)/C=C/C=O", "relative_enthalpy_kcal_per_mol": 21.0}
{"isomer": "CC(=O)c1ccco1", "relative_enthalpy_kcal_per_mol": 0.0}